**Enthalpies of isomers, computed (isolated molecules, 298.15 K)**

C5H10OSi (±0.17 kcal/mol):

{"isomer": "C=CC/C(O)=C/[SiH3]", "enthalpy_above_the_lowest_of_these_kcal_per_mol": 0.0}
{"isomer": "C=CC/C(O)=C\\[SiH3]", "enthalpy_above_the_lowest_of_these_kcal_per_mol": 1.2}

C7H14 (±0.17 kcal/mol):

{"isomer": "C/C=C/C(C)(C)C", "enthalpy_above_the_lowest_of_these_kcal_per_mol": 0.0}
{"isomer": "C/C=C\\C(C)(C)C", "enthalpy_above_the_lowest_of_these_kcal_per_mol": 4.2}

C5H7NO2S (±0.19 kcal/mol):

{"isomer": "C[S@@](=O)[C@@H]1O[C@H]1CC#N", "enthalpy_above_the_lowest_of_these_kcal_per_mol": 0.0}
{"isomer": "C[S@@](=O)[C@@H]1O[C@@H]1CC#N", "enthalpy_above_the_lowest_of_these_kcal_per_mol": 0.7}
{"isomer": "C[S@@](=O)[C@H]1O[C@H]1CC#N", "enthalpy_above_the_lowest_of_these_kcal_per_mol": 0.7}
{"isomer": "C[S@@](=O)[C@H]1O[C@@H]1CC#N", "enthalpy_above_the_lowest_of_these_kcal_per_mol": 0.9}

C9H18N2 (±0.5 kcal/mol):

{"isomer": "C1CNC[C@@H]2NCCC[C@H]2C1", "enthalpy_above_the_lowest_of_these_kcal_per_mol": 0.0}
{"isomer": "C1CN[C@@H]2CCNCC[C@H]2C1", "enthalpy_above_the_lowest_of_these_kcal_per_mol": 0.1}
{"isomer": "C1CNCC[C@@H]2CNC[C@@H]2C1", "enthalpy_above_the_lowest_of_these_kcal_per_mol": 7.8}
{"isomer": "C=C[C@@H]1NCCCN1C(C)C", "enthalpy_above_the_lowest_of_these_kcal_per_mol": 16.8}

C9H8N2 (±0.5 kcal/mol):

{"isomer": "Cc1cccc2cncnc12", "enthalpy_above_the_lowest_of_these_kcal_per_mol": 0.0}
{"isomer": "N#Cc1cccnc1C1CC1", "enthalpy_above_the_lowest_of_these_kcal_per_mol": 29.3}
{"isomer": "N#Cc1ccc(C2CC2)nc1", "enthalpy_above_the_lowest_of_these_kcal_per_mol": 29.6}
{"isomer": "N#Cc1ccnc(C2CC2)c1", "enthalpy_above_the_lowest_of_these_kcal_per_mol": 30.6}
{"isomer": "N#Cc1cc(C2CC2)ccn1", "enthalpy_above_the_lowest_of_these_kcal_per_mol": 33.3}
{"isomer": "N#Cc1ccc(C2CC2)cn1", "enthalpy_above_the_lowest_of_these_kcal_per_mol": 34.0}
{"isomer": "N#Cc1ncccc1C1CC1", "enthalpy_above_the_lowest_of_these_kcal_per_mol": 34.5}
{"isomer": "C#Cc1cnc(C2CC2)nc1", "enthalpy_above_the_lowest_of_these_kcal_per_mol": 64.3}
{"isomer": "C#Cc1nccc(C2CC2)n1", "enthalpy_above_the_lowest_of_these_kcal_per_mol": 66.5}
{"isomer": "C#Cc1cnc(C2CC2)cn1", "enthalpy_above_the_lowest_of_these_kcal_per_mol": 70.4}
{"isomer": "C#Cc1ncc(C2CC2)cn1", "enthalpy_above_the_lowest_of_these_kcal_per_mol": 71.3}
{"isomer": "C#Cc1ccc(C2CC2)nn1", "enthalpy_above_the_lowest_of_these_kcal_per_mol": 88.8}

C13H16N2 (±0.7 kcal/mol):

{"isomer": "NC/C=C/C=C/C=C/c1ccc(N)cc1", "enthalpy_above_the_lowest_of_these_kcal_per_mol": 0.0}
{"isomer": "CN(C)/C=C/C=C/C=C/c1ccncc1", "enthalpy_above_the_lowest_of_these_kcal_per_mol": 11.6}

C12H18S (±0.2 kcal/mol):

{"isomer": "C#C[C@@H]1CC[C@@H]2C[C@@H](SC)CC[C@H]21", "enthalpy_above_the_lowest_of_these_kcal_per_mol": 0.0}
{"isomer": "C#C[C@@H]1CC[C@H]2C[C@@H](SC)CC[C@@H]21", "enthalpy_above_the_lowest_of_these_kcal_per_mol": 0.1}
{"isomer": "C#C[C@@H]1CC[C@@H]2C[C@@H](SC)CC[C@@H]21", "enthalpy_above_the_lowest_of_these_kcal_per_mol": 0.3}
{"isomer": "C#C[C@@H]1CC[C@H]2C[C@H](SC)CC[C@@H]21", "enthalpy_above_the_lowest_of_these_kcal_per_mol": 5.8}

C14H18O (±0.2 kcal/mol):

{"isomer": "CC(=O)C[C@@H]1CC[C@H]1c1ccc(C)cc1", "enthalpy_above_the_lowest_of_these_kcal_per_mol": 0.0}
{"isomer": "CC(=O)C[C@@H]1CC[C@@H]1c1ccc(C)cc1", "enthalpy_above_the_lowest_of_these_kcal_per_mol": 0.1}